Bond strengths (calculated, isolated molecules, 298.15 K, machine-learned potential, ±0.4 kcal/mol):

CC(=O)N=CN:

bond: radicals formed; bond dissociation enthalpy (kcal/mol)
C-C: methyl radical ([CH3]) + NC=N[C]=O; 89.1
C-N: acetyl radical (C[C]=O) + [N]=CN; 87.5
C-N: [CH]=NC(C)=O + amino radical ([NH2]); 105.3
C-H: [CH2]C(=O)N=CN + hydrogen atom ([H]); 96.6
C-H: CC(=O)N=[C]N + hydrogen atom ([H]); 103.0
N-H: CC(=O)N=C[NH] + hydrogen atom ([H]); 106.1

OB(O)n1cnnn1:

B-O: hydroxyl radical ([OH]) + O[B]n1cnnn1; 152.9
B-N: O[B]O + C1=NN=N[N]1; 135.3
O-H: [O]B(O)n1cnnn1 + hydrogen atom ([H]); 122.5
C-H: OB(O)n1[c]nnn1 + hydrogen atom ([H]); 121.6

CON1CCC(N)C1:

C-O: methyl radical ([CH3]) + NC1CCN([O])C1; 52.1
N-O: methoxy radical (C[O]) + NC1CC[N]C1; 51.3
C-N: CON1C[CH]CC1 + amino radical ([NH2]); 84.4
C-H: [CH2]ON1CCC(N)C1 + hydrogen atom ([H]); 96.1
C-H: CON1[CH]CC(N)C1 + hydrogen atom ([H]); 93.3
C-H: CON1C[CH]C(N)C1 + hydrogen atom ([H]); 98.3
C-H: CON1CC[C](N)C1 + hydrogen atom ([H]); 91.9
N-H: CON1CCC([NH])C1 + hydrogen atom ([H]); 99.4
C-H: CON1[CH]C(N)CC1 + hydrogen atom ([H]); 92.8

CCN(C)C=O:

C-C: methyl radical ([CH3]) + [CH2]N(C)C=O; 82.8
C-N: ethyl radical ([CH2]C) + C[N]C=O; 92.9
C-N: CC[N]C=O + methyl radical ([CH3]); 92.5
C-N: CC[N]C + formyl radical ([CH]=O); 93.5
C-H: [CH2]CN(C)C=O + hydrogen atom ([H]); 102.0
C-H: C[CH]N(C)C=O + hydrogen atom ([H]); 93.3
C-H: [CH2]N(C=O)CC + hydrogen atom ([H]); 93.1
C-H: CCN(C)[C]=O + hydrogen atom ([H]); 94.2